Reaction energies (calculated, isolated molecules, 298.15 K, machine-learned potential, ±0.03 eV)

| reaction | ΔH (eV) | ΔG (eV) |
| --- | --- | --- |
| CC(C)c1cc(=O)[nH]c(=O)[nH]1 + nitric acid, O[N+](=O)[O-] = CC(C)c1[nH]c(=O)[nH]c(=O)c1[N+](=O)[O-] + water, O | -0.907 | -0.847 |
| CC(C)c1cc(=O)[nH]c(=O)[nH]1 + chlorine, ClCl = CC(C)c1[nH]c(=O)[nH]c(=O)c1Cl + hydrogen chloride, Cl | -1.060 | -1.037 |
| CC(C)c1cc(=O)[nH]c(=O)[nH]1 + chlorine, ClCl = CC(CCl)c1cc(=O)[nH]c(=O)[nH]1 + hydrogen chloride, Cl | -1.189 | -1.148 |
| CC(C)c1cc(=O)[nH]c(=O)[nH]1 + methane, C = propane, CCC + Cc1cc(=O)[nH]c(=O)[nH]1 | 0.158 | 0.074 |
| CC(C)c1cc(=O)[nH]c(=O)[nH]1 + methane, C = ethane, CC + CCc1cc(=O)[nH]c(=O)[nH]1 | 0.166 | 0.121 |
| CC(C)c1cc(=O)[nH]c(=O)[nH]1 + chlorine, ClCl = CC(C)(Cl)c1cc(=O)[nH]c(=O)[nH]1 + hydrogen chloride, Cl | -1.311 | -1.254 |
| COC1CCC(C2CCC2)CC1 + hydrogen, [H][H] = CCC(C)C1CCC(OC)CC1 | -1.404 | -1.085 |
| COC1CCC(C2CCC2)CC1 + chlorine, ClCl = COC1CCC(C2CC(Cl)C2)CC1 + hydrogen chloride, Cl | -1.410 | -1.373 |
| COC1CCC(C2CCC2)CC1 + chlorine, ClCl = COC1CCC(Cl)(C2CCC2)CC1 + hydrogen chloride, Cl | -1.459 | -1.408 |
| COC1CCC(C2CCC2)CC1 + hydrogen, [H][H] = CCCCC1CCC(OC)CC1 | -1.420 | -1.108 |
| O=CC(CCc1ccccc1)C(=O)NCCl + methane, C = formaldehyde, C=O + CC(CCc1ccccc1)C(=O)NCCl | 0.414 | 0.356 |
| O=CC(CCc1ccccc1)C(=O)NCCl + water, O = NCCl + O=CC(CCc1ccccc1)C(=O)O | 0.151 | 0.131 |
| O=CC(CCc1ccccc1)C(=O)NCCl + methanol, CO = COC(O)C(CCc1ccccc1)C(=O)NCCl | -0.630 | -0.060 |
| O=CC(CCc1ccccc1)C(=O)NCCl + water, O = O=CC(CCc1ccccc1)C(=O)NCO + hydrogen chloride, Cl | 0.098 | 0.117 |
| O=CC(CCc1ccccc1)C(=O)NCCl + hydrogen peroxide, OO = O=C(O)C(CCc1ccccc1)C(=O)NCCl + water, O | -3.877 | -3.773 |
| O=CC(CCc1ccccc1)C(=O)NCCl + chlorine, ClCl = O=CC(Cl)(CCc1ccccc1)C(=O)NCCl + hydrogen chloride, Cl | -1.110 | -1.059 |
| O=CC(CCc1ccccc1)C(=O)NCCl + chlorine, ClCl = O=CC(C(=O)NCCl)C(Cl)Cc1ccccc1 + hydrogen chloride, Cl | -1.299 | -1.255 |
| O=CC(CCc1ccccc1)C(=O)NCCl + nitric acid, O[N+](=O)[O-] = O=CC(CCc1ccc([N+](=O)[O-])cc1)C(=O)NCCl + water, O | -1.307 | -1.227 |
| CN(C)c1ccc(Cl)cc1 + chlorine, ClCl = CN(CCl)c1ccc(Cl)cc1 + hydrogen chloride, Cl | -1.430 | -1.401 |
| CN(C)c1ccc(Cl)cc1 + chlorine, ClCl = CN(C)c1ccc(Cl)c(Cl)c1 + hydrogen chloride, Cl | -1.206 | -1.184 |
| CN(C)c1ccc(Cl)cc1 + nitric acid, O[N+](=O)[O-] = CN(C)c1ccc(Cl)c([N+](=O)[O-])c1 + water, O | -1.065 | -1.010 |
| CN(C)c1ccc(Cl)cc1 + chlorine, ClCl = CN(C)c1ccc(Cl)cc1Cl + hydrogen chloride, Cl | -1.166 | -1.116 |
| CN(C)c1ccc(Cl)cc1 + nitric acid, O[N+](=O)[O-] = CN(C)c1ccc(Cl)cc1[N+](=O)[O-] + water, O | -1.050 | -0.971 |
| CN(C)N1CCC(C#N)CC1=O + methane, C = hydrogen cyanide, C#N + CC1CCN(N(C)C)C(=O)C1 | 0.317 | 0.303 |
| CN(C)N1CCC(C#N)CC1=O + water, O = CN(C)N1CCC(C(N)=O)CC1=O | -0.807 | -0.296 |
| CN(C)N1CCC(C#N)CC1=O + chlorine, ClCl = CN(C)N1CCC(Cl)(C#N)CC1=O + hydrogen chloride, Cl | -1.147 | -1.108 |
| CN(C)N1CCC(C#N)CC1=O + chlorine, ClCl = CN(C)N1C(=O)CC(C#N)CC1Cl + hydrogen chloride, Cl | -1.403 | -1.358 |
| COCC(C=O)Cc1ccccc1 + hydrogen cyanide, C#N = COCC(Cc1ccccc1)C(O)C#N | -0.698 | -0.189 |
| COCC(C=O)Cc1ccccc1 + methane, C = ethylbenzene, CCc1ccccc1 + COCCC=O | 0.225 | 0.095 |
| COCC(C=O)Cc1ccccc1 + chlorine, ClCl = COC(Cl)C(C=O)Cc1ccccc1 + hydrogen chloride, Cl | -1.438 | -1.408 |
| COCC(C=O)Cc1ccccc1 + hydrogen, [H][H] = COCC(CO)Cc1ccccc1 | -0.800 | -0.396 |
| COCC(C=O)Cc1ccccc1 + chlorine, ClCl = COCC(C=O)Cc1ccccc1Cl + hydrogen chloride, Cl | -1.316 | -1.276 |
| COCC(C=O)Cc1ccccc1 + hydroxylamine, NO = COCC(C=NO)Cc1ccccc1 + water, O | -0.542 | -0.460 |
| COCC(C=O)Cc1ccccc1 + chlorine, ClCl = COCC(C=O)Cc1ccc(Cl)cc1 + hydrogen chloride, Cl | -1.277 | -1.253 |
| COCC(C=O)Cc1ccccc1 + nitric acid, O[N+](=O)[O-] = COCC(C=O)Cc1ccc([N+](=O)[O-])cc1 + water, O | -1.342 | -1.275 |
| C#CC(C)CCOC + chlorine, ClCl = C#CC(C)C(Cl)COC + hydrogen chloride, Cl | -1.284 | -1.255 |
| C#CC(C)CCOC + hydrogen, [H][H] = C=CC(C)CCOC | -1.729 | -1.349 |
| C#CC(C)CCOC + methane, C = C#CC(C)CC + dimethyl ether, COC | 0.265 | 0.195 |
| C#CC(C)CCOC + chlorine, ClCl = C#CC(C)CC(Cl)OC + hydrogen chloride, Cl | -1.514 | -1.481 |
| CC(C)(CNN)N1CCc2nn(CN)cc21 + chlorine, ClCl = CC(C)(CNN)N1c2cn(CN)nc2CC1Cl + hydrogen chloride, Cl | -1.499 | -1.484 |
| CC(C)(CNN)N1CCc2nn(CN)cc21 + chlorine, ClCl = CC(C)(CNN)N1CCc2nn(C(N)Cl)cc21 + hydrogen chloride, Cl | -1.393 | -1.346 |
| CC(C)(CNN)N1CCc2nn(CN)cc21 + nitric acid, O[N+](=O)[O-] = CC(C)(CNN)N1CCc2nn(CN)c([N+](=O)[O-])c21 + water, O | -1.059 | -0.955 |
| CC(C)(CNN)N1CCc2nn(CN)cc21 + methane, C = CC(C)(C)N1CCc2nn(CN)cc21 + CNN | 0.177 | 0.058 |
| CC(C)(CNN)N1CCc2nn(CN)cc21 + chlorine, ClCl = CC(C)(CNN)N1CCc2nn(CN)c(Cl)c21 + hydrogen chloride, Cl | -1.056 | -1.026 |
| CC(C)(CNN)N1CCc2nn(CN)cc21 + methane, C = CC(C)N1CCc2nn(CN)cc21 + CCNN | 0.209 | 0.056 |
| C=C(C)c1ccnc(COC)n1 + hydrogen bromide, Br = COCc1nccc(C(C)(C)Br)n1 | -0.681 | -0.194 |
| C=C(C)c1ccnc(COC)n1 + nitric acid, O[N+](=O)[O-] = C=C(C)c1cc([N+](=O)[O-])nc(COC)n1 + water, O | -1.188 | -1.130 |
| C=C(C)c1ccnc(COC)n1 + chlorine, ClCl = C=C(C)c1ccnc(COCCl)n1 + hydrogen chloride, Cl | -1.458 | -1.415 |
| C=C(C)c1ccnc(COC)n1 + chlorine, ClCl = C=C(C)c1nc(COC)ncc1Cl + hydrogen chloride, Cl | -1.084 | -1.072 |
| C=C(C)c1ccnc(COC)n1 + hydrogen chloride, Cl = COCc1nccc(C(C)(C)Cl)n1 | -0.652 | -0.168 |
| C=C(C)c1ccnc(COC)n1 + hydrogen bromide, Br = COCc1nccc(C(C)CBr)n1 | -0.689 | -0.207 |
| C=C(C)c1ccnc(COC)n1 + hydrogen chloride, Cl = COCc1nccc(C(C)CCl)n1 | -0.552 | -0.086 |
| NC(=O)c1ccnc(O)c1 + water, O = ammonia, N + O=C(O)c1ccnc(O)c1 | 0.028 | 0.037 |
| NC(=O)c1ccnc(O)c1 + nitric acid, O[N+](=O)[O-] = NC(=O)c1cc(O)nc([N+](=O)[O-])c1 + water, O | -1.200 | -1.141 |
| NC(=O)c1ccnc(O)c1 + chlorine, ClCl = NC(=O)c1ccnc(O)c1Cl + hydrogen chloride, Cl | -1.074 | -1.041 |
| NC(=O)c1ccnc(O)c1 + chlorine, ClCl = NC(=O)c1cc(O)nc(Cl)c1 + hydrogen chloride, Cl | -1.293 | -1.268 |
| NC(=O)c1ccnc(O)c1 + methane, C = Cc1ccnc(O)c1 + formamide, NC=O | 0.265 | 0.133 |
| NC(=O)c1ccnc(O)c1 + nitric acid, O[N+](=O)[O-] = NC(=O)c1cc(O)ncc1[N+](=O)[O-] + water, O | -1.027 | -0.963 |
| c1cc2c(cn1)SC2 + chlorine, ClCl = Clc1cc2c(cn1)SC2 + hydrogen chloride, Cl | -1.317 | -1.297 |
| c1cc2c(cn1)SC2 + chlorine, ClCl = ClC1Sc2cnccc21 + hydrogen chloride, Cl | -1.139 | -1.124 |
| c1cc2c(cn1)SC2 + chlorine, ClCl = Clc1nccc2c1SC2 + hydrogen chloride, Cl | -1.337 | -1.318 |
| c1cc2c(cn1)SC2 + nitric acid, O[N+](=O)[O-] = O=[N+]([O-])c1cncc2c1CS2 + water, O | -1.233 | -1.178 |
| c1cc2c(cn1)SC2 + nitric acid, O[N+](=O)[O-] = O=[N+]([O-])c1nccc2c1SC2 + water, O | -1.286 | -1.228 |
| c1cc2c(cn1)SC2 + hydrogen peroxide, OO = O=S1Cc2ccncc21 + water, O | -2.135 | -2.088 |
| C1CCOCC1 + chlorine, ClCl = ClC1CCCOC1 + hydrogen chloride, Cl | -1.373 | -1.352 |
| C1CCOCC1 + chlorine, ClCl = ClC1CCCCO1 + hydrogen chloride, Cl | -1.495 | -1.469 |